Bond lengths and angles, computed (gas phase, atoms numbered as in the SMILES, hydrogens last)

**N[C@@H]1CCC[C@H]1CCC[C@H]1CCCc2ncsc21**

bond: length (Å)
- N1-C2: 1.457
- C2-C3: 1.522
- C3-C4: 1.539
- C4-C5: 1.548
- C5-C6: 1.533
- C6-C7: 1.519
- C7-C8: 1.524
- C8-C9: 1.523
- C9-C10: 1.531
- C10-C11: 1.532
- C11-C12: 1.524
- C12-C13: 1.525
- C13-C14: 1.496
- C14:N15: 1.377
- N15:C16: 1.299
- C16:S17: 1.719
- S17:C18: 1.725
- C6-C2: 1.526
- C18-C10: 1.506
- C18:C14: 1.368
- N1-H19: 1.012
- N1-H20: 1.012
- C2-H21: 1.102
- C3-H22: 1.091
- C3-H23: 1.090
- C4-H24: 1.088
- C4-H25: 1.089
- C5-H26: 1.089
- C5-H27: 1.093
- C6-H28: 1.096
- C7-H29: 1.096
- C7-H30: 1.095
- C8-H31: 1.094
- C8-H32: 1.092
- C9-H33: 1.094
- C9-H34: 1.095
- C10-H35: 1.097
- C11-H36: 1.091
- C11-H37: 1.095
- C12-H38: 1.093
- C12-H39: 1.090
- C13-H40: 1.093
- C13-H41: 1.090
- C16-H42: 1.079

angle: value (degrees)
- N1-C2-C3: 112.2
- N1-C2-C6: 112.5
- C3-C2-C6: 102.6
- C2-C3-C4: 104.4
- C3-C4-C5: 105.5
- C4-C5-C6: 105.6
- C5-C6-C7: 114.5
- C5-C6-C2: 102.6
- C7-C6-C2: 114.4
- C6-C7-C8: 113.4
- C7-C8-C9: 112.2
- C8-C9-C10: 115.3
- C9-C10-C11: 110.2
- C9-C10-C18: 114.5

**N[C@@H]1CCC[C@@H]1CS[C@H]1CCCc2[nH]cnc21**

bond: length (Å)
- N1-C2: 1.454
- C2-C3: 1.537
- C3-C4: 1.543
- C4-C5: 1.539
- C5-C6: 1.530
- C6-C7: 1.530
- C7-S8: 1.816
- S8-C9: 1.831
- C9-C10: 1.534
- C10-C11: 1.530
- C11-C12: 1.532
- C12-C13: 1.488
- C13:N14: 1.375
- N14:C15: 1.361
- C15:N16: 1.312
- N16:C17: 1.383
- C6-C2: 1.547
- C17-C9: 1.489
- C17:C13: 1.366
- N1-H18: 1.012
- N1-H19: 1.014
- C2-H20: 1.094
- C3-H21: 1.091
- C3-H22: 1.088
- C4-H23: 1.088
- C4-H24: 1.090
- C5-H25: 1.092
- C5-H26: 1.090
- C6-H27: 1.093
- C7-H28: 1.090
- C7-H29: 1.090
- C9-H30: 1.090
- C10-H31: 1.090
- C10-H32: 1.093
- C11-H33: 1.090
- C11-H34: 1.092
- C12-H35: 1.092
- C12-H36: 1.094
- N14-H37: 1.003
- C15-H38: 1.076

angle: value (degrees)
- N1-C2-C3: 110.8
- N1-C2-C6: 119.5
- C3-C2-C6: 103.7
- C2-C3-C4: 106.2
- C3-C4-C5: 105.1
- C4-C5-C6: 104.2
- C5-C6-C7: 111.1
- C5-C6-C2: 100.9
- C7-C6-C2: 112.7
- C6-C7-S8: 110.9
- C7-S8-C9: 100.4
- S8-C9-C10: 108.5
- S8-C9-C17: 112.4
- C10-C9-C17: 108.7

**N[C@@H]1CCC[C@H]1CS[C@H]1CCCc2[nH]cnc21**

bond: length (Å)
- N1-C2: 1.458
- C2-C3: 1.526
- C3-C4: 1.525
- C4-C5: 1.533
- C5-C6: 1.543
- C6-C7: 1.523
- C7-S8: 1.807
- S8-C9: 1.832
- C9-C10: 1.535
- C10-C11: 1.530
- C11-C12: 1.533
- C12-C13: 1.487
- C13:N14: 1.374
- N14:C15: 1.362
- C15:N16: 1.312
- N16:C17: 1.384
- C6-C2: 1.543
- C17-C9: 1.488
- C17:C13: 1.366
- N1-H18: 1.012
- N1-H19: 1.016
- C2-H20: 1.101
- C3-H21: 1.092
- C3-H22: 1.090
- C4-H23: 1.089
- C4-H24: 1.093
- C5-H25: 1.090
- C5-H26: 1.090
- C6-H27: 1.091
- C7-H28: 1.089
- C7-H29: 1.092
- C9-H30: 1.090
- C10-H31: 1.090
- C10-H32: 1.093
- C11-H33: 1.091
- C11-H34: 1.090
- C12-H35: 1.092
- C12-H36: 1.094
- N14-H37: 1.003
- C15-H38: 1.076

angle: value (degrees)
- N1-C2-C3: 113.6
- N1-C2-C6: 110.5
- C3-C2-C6: 104.7
- C2-C3-C4: 102.7
- C3-C4-C5: 102.7
- C4-C5-C6: 104.9
- C5-C6-C7: 113.5
- C5-C6-C2: 106.0
- C7-C6-C2: 110.7
- C6-C7-S8: 114.7
- C7-S8-C9: 101.0
- S8-C9-C10: 107.3
- S8-C9-C17: 113.9
- C10-C9-C17: 108.5

**N[C@@H]1CCC[C@@]2(Cl)[C@H](CC1)C[C@@H]2C(F)F**

bond: length (Å)
- N1-C2: 1.465
- C2-C3: 1.532
- C3-C4: 1.538
- C4-C5: 1.528
- C5-C6: 1.514
- C6-Cl7: 1.810
- C6-C8: 1.554
- C8-C9: 1.515
- C9-C10: 1.528
- C8-C11: 1.545
- C11-C12: 1.539
- C12-C13: 1.497
- C13-F14: 1.362
- C13-F15: 1.363
- C10-C2: 1.526
- C12-C6: 1.549
- N1-H16: 1.013
- N1-H17: 1.013
- C2-H18: 1.099
- C3-H19: 1.093
- C3-H20: 1.091
- C4-H21: 1.091
- C4-H22: 1.090
- C5-H23: 1.095
- C5-H24: 1.091
- C8-H25: 1.091
- C9-H26: 1.092
- C9-H27: 1.091
- C10-H28: 1.094
- C10-H29: 1.089
- C11-H30: 1.090
- C11-H31: 1.086
- C12-H32: 1.091
- C13-H33: 1.087

angle: value (degrees)
- N1-C2-C3: 107.6
- N1-C2-C10: 109.3
- C3-C2-C10: 116.8
- C2-C3-C4: 116.7
- C3-C4-C5: 113.6
- C4-C5-C6: 116.2
- C5-C6-Cl7: 109.2
- C5-C6-C8: 120.5
- C5-C6-C12: 117.9
- Cl7-C6-C8: 110.5
- Cl7-C6-C12: 109.7
- C8-C6-C12: 87.2
- C6-C8-C9: 122.1
- C6-C8-C11: 88.6